Geometry (calculated, isolated molecules, Å, at the energy minimum):

C1CCN[C@H]2NCCC[C@H]2CC1, C10H20N2

Rotational constants (GHz): 1.623, 0.714, 0.578

32
C1CCN[C@H]2NCCC[C@H]2CC1
C -0.0040 2.0028 1.0417
H 0.6267 1.1128 -0.7775
H -0.8875 -2.0807 -2.6140
C -0.8030 1.6841 2.2985
C -1.1713 0.1413 -0.1374
C 1.7622 -1.6701 -1.3223
H -0.5449 2.7608 0.4663
H 2.7925 0.0604 -0.5839
C 0.2027 0.7615 0.1648
C -2.1295 1.0450 1.9064
C -0.6015 -1.1145 -2.1967
C 0.9123 -0.9570 -2.3799
N -1.9666 -0.1281 1.0548
H -0.9757 2.5894 2.8835
H 0.6227 -1.0948 1.2099
N -1.0560 -1.1341 -0.8131
H 0.9674 2.4312 1.2943
H -0.2431 0.9916 2.9335
H -1.5008 -0.8634 1.5764
H -2.7337 1.7719 1.3563
C 2.2390 -0.7878 -0.1671
H -1.7427 0.8759 -0.7312
H -2.7026 0.7503 2.7851
H 2.6540 -2.0712 -1.8077
H -1.1173 -0.3459 -2.7906
C 1.1750 -0.2512 0.7902
H 1.1473 -1.3571 -3.3682
H -1.9722 -1.5617 -0.7713
H 1.2073 -2.5223 -0.9248
H 2.9606 -1.3626 0.4186
H 1.1894 0.0968 -2.4204
H 1.6935 0.2266 1.6259

C1CCN[C@H]2NCCC[C@@H]2CC1, C10H20N2

Rotational constants (GHz): 1.651, 0.689, 0.542

32
C1CCN[C@H]2NCCC[C@@H]2CC1
H 1.4335 -2.6506 -0.3454
N -0.0491 -0.7212 2.1859
C 1.7628 -1.6443 -0.6438
H 1.9462 -1.0071 1.2502
H 2.5359 0.0851 -2.7530
H -1.5709 1.5221 2.8436
C 1.0481 1.2807 -1.7583
H -2.2970 1.9815 0.5297
H 0.0150 -1.3809 -1.8579
H -0.5205 -1.2834 0.2641
H 1.1139 2.1442 -2.4230
C -1.4335 -0.6085 2.6385
H -3.1210 0.7385 2.5667
H 0.4970 -0.0033 2.6554
C -0.3663 1.2158 -1.1648
H -1.9968 -1.4204 2.1711
H -0.8414 2.1933 -1.2774
C -2.0680 0.7283 2.2782
C 0.0860 -0.5022 0.7453
H 0.1473 1.6061 0.8696
H 1.7605 1.4435 -0.9527
H -2.5181 0.2682 0.2284
C -0.4591 0.8708 0.3242
C 1.0991 -1.3064 -1.9673
H 1.3746 -2.0901 -2.6766
N 1.4990 -0.6632 0.4095
H 0.9792 0.1043 -3.5502
C -1.9133 0.9922 0.7867
C 1.4590 0.0468 -2.5695
H 2.8451 -1.6842 -0.7836
H -0.9912 0.5233 -1.7385
H -1.4560 -0.7790 3.7146

O=C(O)/C=N\C(=O)CC(F)F, C5H5F2NO3

Rotational constants (GHz): 2.530, 0.533, 0.490

16
O=C(O)/C=N\C(=O)CC(F)F
C -1.0217 1.7801 0.9918
O 0.1714 1.7727 0.8561
O -0.0915 0.2480 -1.8620
C 0.6907 -1.2206 -0.1231
C 1.8804 -1.5191 -0.9958
H -2.9401 0.6666 0.9633
C -1.9302 0.6581 0.5678
O -1.7209 2.7704 1.5579
H 2.3178 -0.6379 -1.4567
F 1.5247 -2.3810 -1.9804
H 1.0282 -0.7152 0.7819
F 2.8335 -2.1387 -0.2483
N -1.5665 -0.2759 -0.2019
H -1.0925 3.4619 1.8040
C -0.2935 -0.3146 -0.8182
H 0.2102 -2.1550 0.1637

O=C(O)N(CCO)c1ccc([N+](=O)[O-])cc1, C9H10N2O5

Rotational constants (GHz): 1.096, 0.279, 0.234

26
O=C(O)N(CCO)c1ccc([N+](=O)[O-])cc1
H -1.2899 1.2095 3.2077
H 0.3046 1.7427 -0.1481
H -3.0000 -2.0438 1.0871
C 0.8701 0.8698 -2.0278
C 0.0917 -1.5578 -0.8967
H -0.1947 -2.4967 -0.4501
O 1.4584 -1.3301 -4.7465
C 0.3921 0.8348 -0.7259
C -0.3066 1.4866 2.8287
N 1.4404 -0.2782 -4.1234
C -0.0004 -0.3770 -0.1571
C -1.5211 -1.0850 1.6385
H 0.6318 -2.4265 -2.7925
O -0.4030 2.4941 1.8300
H -0.9789 3.1887 2.1513
H 1.1747 1.7958 -2.4890
C 0.5524 -1.5272 -2.2028
C 0.9374 -0.3117 -2.7474
O 1.8135 0.7989 -4.5650
H 0.5626 -0.4424 3.0238
H 1.3075 0.5600 1.7690
H 0.3079 1.8307 3.6654
C 0.3634 0.2723 2.2261
O -2.2592 -1.6173 0.6423
O -1.8229 -1.1922 2.8073
N -0.4318 -0.3980 1.1950

CN(C)[C@H]1CC(=O)N(CN)C1, C7H15N3O

Rotational constants (GHz): 2.131, 0.658, 0.540

26
CN(C)[C@H]1CC(=O)N(CN)C1
H -1.8099 0.3700 0.3522
H 2.3075 0.9564 -2.0220
N -0.6896 -1.3576 0.7370
H 0.9202 1.5333 -2.9686
H -1.4888 -3.0709 1.5277
C 0.4278 -1.9246 0.1981
H 1.9920 -0.5305 -0.1379
C -1.4188 -2.0221 1.8023
H 1.4126 -1.3107 -1.6162
H -1.0381 2.4816 -1.7254
H -0.9298 2.5742 0.0457
H -0.5676 0.0628 -1.6502
O 0.8102 -3.0583 0.4136
C 0.0791 0.2482 -0.7753
H -2.4206 -1.5967 1.8293
H -0.3398 0.6521 1.3102
H -0.7173 -0.9807 3.4173
N 0.6779 1.5689 -0.8537
H 0.1240 3.5751 -0.9480
C 1.1033 -0.8799 -0.6681
C -0.7722 0.0670 0.4902
C -0.3490 2.5981 -0.8740
H 1.9434 2.6803 -2.0802
H 0.0753 -2.3821 3.1212
C 1.5022 1.6862 -2.0462
N -0.8340 -1.9398 3.1209

CN[C@]1(S(C)(=O)=O)SCO[C@H]1S(N)(=O)=O, C5H12N2O5S3

Rotational constants (GHz): 0.636, 0.442, 0.410

27
CN[C@]1(S(C)(=O)=O)SCO[C@H]1S(N)(=O)=O
C 0.8376 0.2060 -2.4814
N -0.9784 -1.2558 0.6709
H -3.2538 1.9889 0.1501
O -0.5237 2.2774 -0.7418
H -0.8034 -0.9199 1.6135
C -0.5843 -2.6622 0.5758
N 1.9493 1.8012 1.4141
O -0.9592 1.5058 1.5687
O 3.4890 -0.0404 0.9206
H 1.5194 -1.3782 -0.3097
H 2.3568 2.3434 0.6661
S -0.6656 -0.7028 -1.9736
H 1.3551 -0.3979 -3.2248
H -1.2321 -3.2304 1.2379
S -1.0772 1.2972 0.1466
H -0.7364 -3.0174 -0.4402
H 1.0089 2.0721 1.6777
O 1.6618 0.4091 -1.3451
O 1.4580 -0.4394 2.3058
H -3.1495 0.2079 0.3235
H -2.9189 0.9746 -1.2884
C -0.3300 -0.3376 -0.2227
C 1.2182 -0.3253 -0.2446
C -2.7881 1.0765 -0.2172
H 0.4512 -2.8470 0.8697
S 2.1236 0.2126 1.2249
H 0.5719 1.1818 -2.8764